# Reaction thermochemistry, computed (gas phase, 298.15 K, ±3 kJ/mol)

reaction,type,heat of reaction (kJ/mol)
CC(=O)CC(N)C(=O)NCCF + water (O) = CC(O)(O)CC(N)C(=O)NCCF,hydration of the carbonyl group,-30.4
CC(=O)CC(N)C(=O)NCCF + methane (C) = CC(=O)CC(C)N + O=CNCCF,exchange of groups with methane,45.3
CC(=O)CC(N)C(=O)NCCF + methane (C) = acetone (CC(C)=O) + CC(N)C(=O)NCCF,exchange of groups with methane,19.3
CC(=O)CC(N)C(=O)NCCF + water (O) = CC(=O)CC(N)C(=O)O + NCCF,hydrolysis of the C(=O)-N bond,36.4
CC(=O)CC(N)C(=O)NCCF + hydrogen cyanide (C#N) = CC(O)(C#N)CC(N)C(=O)NCCF,addition of hydrogen cyanide to the carbonyl group,-49.1
CC(=O)CC(N)C(=O)NCCF + chlorine (ClCl) = NC(CC(=O)CCl)C(=O)NCCF + hydrogen chloride (Cl),chlorination of a saturated carbon,-103.5
CC(=O)CC(N)C(=O)NCCF + chlorine (ClCl) = CC(=O)CC(N)(Cl)C(=O)NCCF + hydrogen chloride (Cl),chlorination of a saturated carbon,-125.8
CC(=O)CC(N)C(=O)NCCF + hydrogen ([H][H]) = CC(O)CC(N)C(=O)NCCF,hydrogenation of the C=O bond,-54.3
CC(=O)CC(N)C(=O)NCCN + hydrogen ([H][H]) = CC(O)CC(N)C(=O)NCCN,hydrogenation of the C=O bond,-56.8
CC(=O)CC(N)C(=O)NCCN + chlorine (ClCl) = CC(=O)CC(N)(Cl)C(=O)NCCN + hydrogen chloride (Cl),chlorination of a saturated carbon,-131.6
CC(=O)CC(N)C(=O)NCCN + methane (C) = 2-butanone (CCC(C)=O) + NCCNC(=O)CN,exchange of groups with methane,28.5
CC(=O)CC(N)C(=O)NCCN + methanol (CO) = COC(C)(O)CC(N)C(=O)NCCN,addition of methanol to the carbonyl group,-39.1
CC(=O)CC(N)C(=O)NCCN + hydrogen cyanide (C#N) = CC(O)(C#N)CC(N)C(=O)NCCN,addition of hydrogen cyanide to the carbonyl group,-44.0
CC(=O)CC(N)C(=O)NCCN + methane (C) = acetaldehyde (CC=O) + CCC(N)C(=O)NCCN,exchange of groups with methane,47.5
CC(=O)CC(N)C(=O)NCCN + methylamine (CN) = CN=C(C)CC(N)C(=O)NCCN + water (O),imine formation with methylamine,1.2
CC(=O)CC(N)C(=O)NCCN + chlorine (ClCl) = NCCNC(=O)C(N)CC(=O)CCl + hydrogen chloride (Cl),chlorination of a saturated carbon,-106.4
CC(=O)CCNC(=O)C(C)N + methanol (CO) = COC(C)(O)CCNC(=O)C(C)N,addition of methanol to the carbonyl group,-31.0
CC(=O)CCNC(=O)C(C)N + methane (C) = CC(=O)CCNC(C)=O + ethylamine (CCN),exchange of groups with methane,23.3
CC(=O)CCNC(=O)C(C)N + chlorine (ClCl) = CC(=O)C(Cl)CNC(=O)C(C)N + hydrogen chloride (Cl),chlorination of a saturated carbon,-123.3
CC(=O)CCNC(=O)C(C)N + methylamine (CN) = CN=C(C)CCNC(=O)C(C)N + water (O),imine formation with methylamine,-0.2
CC(=O)CCNC(=O)C(C)N + water (O) = CC(=O)CCN + alanine (CC(N)C(=O)O),hydrolysis of the C(=O)-N bond,32.8
CC(=O)CCNC(=O)C(C)N + hydrogen ([H][H]) = CC(O)CCNC(=O)C(C)N,hydrogenation of the C=O bond,-64.1
CC(=O)CCNC(=O)C(C)N + hydrogen cyanide (C#N) = CC(N)C(=O)NCCC(C)(O)C#N,addition of hydrogen cyanide to the carbonyl group,-46.0
CC(=O)CCNC(=O)C(C)N + hydroxylamine (NO) = CC(CCNC(=O)C(C)N)=NO + water (O),oxime formation,-46.7
CC(=O)CNC(=O)C(N)C(=O)O + methanol (CO) = COC(C)(O)CNC(=O)C(N)C(=O)O,addition of methanol to the carbonyl group,-38.5
CC(=O)CNC(=O)C(N)C(=O)O + methane (C) = ethane (CC) + NC(C(=O)O)C(=O)NCC=O,exchange of groups with methane,45.3
CC(=O)CNC(=O)C(N)C(=O)O + methylamine (CN) = CN=C(C)CNC(=O)C(N)C(=O)O + water (O),imine formation with methylamine,12.1
CC(=O)CNC(=O)C(N)C(=O)O = CC(=O)CNC(=O)CN + carbon dioxide (O=C=O),loss of carbon dioxide,-10.8
CC(=O)CNC(=O)C(N)C(=O)O + chlorine (ClCl) = CC(=O)CNC(=O)C(N)(Cl)C(=O)O + hydrogen chloride (Cl),chlorination of a saturated carbon,-102.0
CC(=O)CNC(=O)C(N)C(=O)O + water (O) = CC(O)(O)CNC(=O)C(N)C(=O)O,hydration of the carbonyl group,-28.5
CC(=O)CNC(=O)C(N)C(=O)O + hydroxylamine (NO) = CC(CNC(=O)C(N)C(=O)O)=NO + water (O),oxime formation,-40.9
CC(=O)CNC(=O)C(N)C(=O)O + hydrogen ([H][H]) = CC(O)CNC(=O)C(N)C(=O)O,hydrogenation of the C=O bond,-60.6
CC(=O)CNC(=O)C(N)C(C)(C)C + hydrogen cyanide (C#N) = CC(O)(C#N)CNC(=O)C(N)C(C)(C)C,addition of hydrogen cyanide to the carbonyl group,-59.9
CC(=O)CNC(=O)C(N)C(C)(C)C + hydrogen ([H][H]) = CC(O)CNC(=O)C(N)C(C)(C)C,hydrogenation of the C=O bond,-64.2
CC(=O)CNC(=O)C(N)C(C)(C)C + methane (C) = acetaldehyde (CC=O) + CCNC(=O)C(N)C(C)(C)C,exchange of groups with methane,39.8
CC(=O)CNC(=O)C(N)C(C)(C)C + methanol (CO) = COC(C)(O)CNC(=O)C(N)C(C)(C)C,addition of methanol to the carbonyl group,-45.8
CC(=O)CNC(=O)C(N)C(C)(C)C + methane (C) = CC(=O)CNC(=O)C(C)N + isobutane (CC(C)C),exchange of groups with methane,12.7
CC(=O)CNC(=O)C(N)C(C)(C)C + hydroxylamine (NO) = CC(CNC(=O)C(N)C(C)(C)C)=NO + water (O),oxime formation,-41.1
CC(=O)CNC(=O)C(N)C(C)(C)C + chlorine (ClCl) = CC(=O)CNC(=O)C(N)C(C)(C)CCl + hydrogen chloride (Cl),chlorination of a saturated carbon,-121.4
CC(=O)CNC(=O)C(N)C(C)(C)C + water (O) = CC(=O)CN + CC(C)(C)C(N)C(=O)O,hydrolysis of the C(=O)-N bond,32.4
CC(=O)CNC(=O)C(N)C(C)C + methanol (CO) = COC(C)(O)CNC(=O)C(N)C(C)C,addition of methanol to the carbonyl group,-32.4
CC(=O)CNC(=O)C(N)C(C)C + methane (C) = CC(=O)CNC(C)=O + CC(C)CN,exchange of groups with methane,26.7
CC(=O)CNC(=O)C(N)C(C)C + methylamine (CN) = CN=C(C)CNC(=O)C(N)C(C)C + water (O),imine formation with methylamine,-2.8
CC(=O)CNC(=O)C(N)C(C)C + water (O) = CC(=O)CN + CC(C)C(N)C(=O)O,hydrolysis of the C(=O)-N bond,35.1
CC(=O)CNC(=O)C(N)C(C)C + hydrogen ([H][H]) = CC(O)CNC(=O)C(N)C(C)C,hydrogenation of the C=O bond,-67.1
CC(=O)CNC(=O)C(N)C(C)C + hydroxylamine (NO) = CC(CNC(=O)C(N)C(C)C)=NO + water (O),oxime formation,-40.9
CC(=O)CNC(=O)C(N)C(C)C + methane (C) = acetaldehyde (CC=O) + CCNC(=O)C(N)C(C)C,exchange of groups with methane,40.8
CC(=O)CNC(=O)C(N)C(C)C + chlorine (ClCl) = CC(=O)C(Cl)NC(=O)C(N)C(C)C + hydrogen chloride (Cl),chlorination of a saturated carbon,-122.4
CC(=O)CNC(=O)C(N)C(F)(F)F + water (O) = CC(O)(O)CNC(=O)C(N)C(F)(F)F,hydration of the carbonyl group,-29.9
CC(=O)CNC(=O)C(N)C(F)(F)F + methane (C) = CC(=O)CNC(C)=O + NCC(F)(F)F,exchange of groups with methane,3.6
CC(=O)CNC(=O)C(N)C(F)(F)F + hydrogen cyanide (C#N) = CC(O)(C#N)CNC(=O)C(N)C(F)(F)F,addition of hydrogen cyanide to the carbonyl group,-44.2
CC(=O)CNC(=O)C(N)C(F)(F)F + chlorine (ClCl) = CC(=O)CNC(=O)C(N)(Cl)C(F)(F)F + hydrogen chloride (Cl),chlorination of a saturated carbon,-120.8
CC(=O)CNC(=O)C(N)C(F)(F)F + water (O) = CC(=O)CN + NC(C(=O)O)C(F)(F)F,hydrolysis of the C(=O)-N bond,38.9
CC(=O)CNC(=O)C(N)C(F)(F)F + methanol (CO) = COC(C)(O)CNC(=O)C(N)C(F)(F)F,addition of methanol to the carbonyl group,-39.7
CC(=O)CNC(=O)C(N)C(F)(F)F + chlorine (ClCl) = NC(C(=O)NCC(=O)CCl)C(F)(F)F + hydrogen chloride (Cl),chlorination of a saturated carbon,-98.5
CC(=O)CNC(=O)C(N)C(F)(F)F + methane (C) = CC(=O)CNC(=O)CN + CC(F)(F)F,exchange of groups with methane,-2.9
CC(=O)CNC(=O)C(N)C(N)=O + water (O) = CC(O)(O)CNC(=O)C(N)C(N)=O,hydration of the carbonyl group,-31.1
CC(=O)CNC(=O)C(N)C(N)=O + chlorine (ClCl) = CC(=O)CNC(=O)C(N)(Cl)C(N)=O + hydrogen chloride (Cl),chlorination of a saturated carbon,-117.3
CC(=O)CNC(=O)C(N)C(N)=O + hydrogen cyanide (C#N) = CC(O)(C#N)CNC(=O)C(N)C(N)=O,addition of hydrogen cyanide to the carbonyl group,-54.2
CC(=O)CNC(=O)C(N)C(N)=O + methylamine (CN) = CN=C(C)CNC(=O)C(N)C(N)=O + water (O),imine formation with methylamine,-6.5
CC(=O)CNC(=O)C(N)C(N)=O + methane (C) = ethane (CC) + NC(=O)C(N)C(=O)NCC=O,exchange of groups with methane,44.4
CC(=O)CNC(=O)C(N)C(N)=O + methane (C) = CC(=O)CNC(=O)C(C)N + formamide (NC=O),exchange of groups with methane,52.0
CC(=O)CNC(=O)C(N)C(N)=O + hydrogen ([H][H]) = CC(O)CNC(=O)C(N)C(N)=O,hydrogenation of the C=O bond,-64.8
CC(=O)CNC(=O)C(N)C(N)=O + methanol (CO) = COC(C)(O)CNC(=O)C(N)C(N)=O,addition of methanol to the carbonyl group,-44.2
CC(=O)CNC(=O)C(N)C1CC1 + hydroxylamine (NO) = CC(CNC(=O)C(N)C1CC1)=NO + water (O),oxime formation,-44.3
CC(=O)CNC(=O)C(N)C1CC1 + methylamine (CN) = CN=C(C)CNC(=O)C(N)C1CC1 + water (O),imine formation with methylamine,-0.5
CC(=O)CNC(=O)C(N)C1CC1 + methane (C) = CC(=O)CNC(=O)CN + methylcyclopropane (CC1CC1),exchange of groups with methane,24.9
CC(=O)CNC(=O)C(N)C1CC1 + hydrogen ([H][H]) = CCCC(N)C(=O)NCC(C)=O,opening of the three-membered ring with hydrogen,-149.3
CC(=O)CNC(=O)C(N)C1CC1 + hydrogen cyanide (C#N) = CC(O)(C#N)CNC(=O)C(N)C1CC1,addition of hydrogen cyanide to the carbonyl group,-56.4
CC(=O)CNC(=O)C(N)C1CC1 + chlorine (ClCl) = CC(=O)CNC(=O)C(N)(Cl)C1CC1 + hydrogen chloride (Cl),chlorination of a saturated carbon,-130.9
CC(=O)CNC(=O)C(N)C1CC1 + water (O) = CC(=O)CN + NC(C(=O)O)C1CC1,hydrolysis of the C(=O)-N bond,36.4
CC(=O)CNC(=O)C(N)C1CC1 + water (O) = CC(O)(O)CNC(=O)C(N)C1CC1,hydration of the carbonyl group,-29.0
CC(=O)CNC(=O)C(N)CN + chlorine (ClCl) = CC(=O)CNC(=O)C(N)(Cl)CN + hydrogen chloride (Cl),chlorination of a saturated carbon,-141.6
CC(=O)CNC(=O)C(N)CN + water (O) = CC(=O)CN + NCC(N)C(=O)O,hydrolysis of the C(=O)-N bond,34.7
CC(=O)CNC(=O)C(N)CN + hydrogen ([H][H]) = CC(O)CNC(=O)C(N)CN,hydrogenation of the C=O bond,-52.2
CC(=O)CNC(=O)C(N)CN + methane (C) = CC(=O)CNC(=O)CN + ethylamine (CCN),exchange of groups with methane,36.0
CC(=O)CNC(=O)C(N)CN + methylamine (CN) = CN=C(C)CNC(=O)C(N)CN + water (O),imine formation with methylamine,-3.4
CC(=O)CNC(=O)C(N)CN + methane (C) = ethane (CC) + NCC(N)C(=O)NCC=O,exchange of groups with methane,44.8
CC(=O)CNC(=O)C(N)CN + water (O) = CC(O)(O)CNC(=O)C(N)CN,hydration of the carbonyl group,-24.2
CC(=O)CNC(=O)C(N)CN + hydroxylamine (NO) = CC(CNC(=O)C(N)CN)=NO + water (O),oxime formation,-31.7
CC(=O)CNC(=O)C(N)Cc1ccccc1 + water (O) = CC(O)(O)CNC(=O)C(N)Cc1ccccc1,hydration of the carbonyl group,-28.1
CC(=O)CNC(=O)C(N)Cc1ccccc1 + hydrogen cyanide (C#N) = CC(O)(C#N)CNC(=O)C(N)Cc1ccccc1,addition of hydrogen cyanide to the carbonyl group,-57.9
CC(=O)CNC(=O)C(N)Cc1ccccc1 + water (O) = CC(=O)CN + NC(Cc1ccccc1)C(=O)O,hydrolysis of the C(=O)-N bond,33.1
CC(=O)CNC(=O)C(N)Cc1ccccc1 + methanol (CO) = COC(C)(O)CNC(=O)C(N)Cc1ccccc1,addition of methanol to the carbonyl group,-33.5
CC(=O)CNC(=O)C(N)Cc1ccccc1 + chlorine (ClCl) = CC(=O)CNC(=O)C(N)Cc1ccccc1Cl + hydrogen chloride (Cl),chlorination of the aromatic ring,-127.8
CC(=O)CNC(=O)C(N)Cc1ccccc1 + methylamine (CN) = CN=C(C)CNC(=O)C(N)Cc1ccccc1 + water (O),imine formation with methylamine,-9.3
CC(=O)CNC(=O)C(N)Cc1ccccc1 + chlorine (ClCl) = CC(=O)CNC(=O)C(N)(Cl)Cc1ccccc1 + hydrogen chloride (Cl),chlorination of a saturated carbon,-125.9
CC(=O)CNC(=O)C(N)Cc1ccccc1 + nitric acid (O[N+](=O)[O-]) = CC(=O)CNC(=O)C(N)Cc1ccccc1[N+](=O)[O-] + water (O),nitration of the aromatic ring with nitric acid,-121.4
CC(=O)CNC(=O)C(N)Cl + hydrogen ([H][H]) = CC(O)CNC(=O)C(N)Cl,hydrogenation of the C=O bond,-57.8
CC(=O)CNC(=O)C(N)Cl + chlorine (ClCl) = NC(Cl)C(=O)NCC(=O)CCl + hydrogen chloride (Cl),chlorination of a saturated carbon,-99.7
CC(=O)CNC(=O)C(N)Cl + hydrogen cyanide (C#N) = CC(O)(C#N)CNC(=O)C(N)Cl,addition of hydrogen cyanide to the carbonyl group,-46.1
CC(=O)CNC(=O)C(N)Cl + hydroxylamine (NO) = CC(CNC(=O)C(N)Cl)=NO + water (O),oxime formation,-42.7
CC(=O)CNC(=O)C(N)Cl + methane (C) = ethane (CC) + NC(Cl)C(=O)NCC=O,exchange of groups with methane,45.1
CC(=O)CNC(=O)C(N)Cl + methane (C) = CC(=O)CNC(C)=O + NCCl,exchange of groups with methane,11.8
CC(=O)CNC(=O)C(N)Cl + water (O) = CC(=O)CNC(=O)C(N)O + hydrogen chloride (Cl),exchange of chlorine for hydroxyl,-2.1
CC(=O)CNC(=O)C(N)Cl + water (O) = CC(O)(O)CNC(=O)C(N)Cl,hydration of the carbonyl group,-26.6